# Computed geometry (isolated molecules, Å, at the energy minimum)

## C[C@H]1CCN(B(O)O)[C@H]2CC[C@@]12C#N, C9H15BN2O2

29
C[C@H]1CCN(B(O)O)[C@H]2CC[C@@]12C#N C9H15BN2O2
C -0.1260 0.7897 1.5646
C -1.1115 1.7863 2.1566
C -0.9239 1.3013 -0.9291
H -0.7396 -0.9311 2.6825
H -1.7459 0.6319 -0.6870
H -0.7175 2.8020 2.1282
H -2.0524 1.7688 1.6048
H -1.3015 2.3043 -1.1056
O 0.2343 -3.6064 -1.0196
H 0.8077 0.8348 2.1348
C 0.3423 -1.5783 0.9417
H 0.0263 -2.6124 1.0368
O 0.9777 -2.1767 -2.7217
C 0.0174 0.6811 -1.9774
H 0.5798 1.4461 -2.5106
H -1.3279 1.5342 3.1941
C 0.2148 1.1537 0.1175
N 0.4418 -1.2735 -0.4821
H -0.4271 -0.0149 -2.6833
N 1.7188 3.2994 0.0761
C -0.6298 -0.6441 1.6352
H 0.3611 -4.2317 -1.7337
B 0.5571 -2.3358 -1.4215
C 1.0544 2.3517 0.0927
H -1.6141 -0.7310 1.1684
H 1.9480 0.1556 -0.9122
H 1.3266 -1.4880 1.4200
H 1.2490 -1.2883 -2.9471
C 0.8601 0.0713 -0.8230

Rotational constants (GHz): 1.172, 0.529, 0.421

## C[C@H]1CCN(B(O)O)[C@@H]2CC[C@]12C#N, C9H15BN2O2

29
C[C@H]1CCN(B(O)O)[C@@H]2CC[C@]12C#N C9H15BN2O2
H 3.4591 -0.1851 -0.4651
O -3.2130 0.7136 1.6833
H -0.8285 2.8407 -0.9014
C -0.2595 1.9153 -0.8797
C 2.7674 -1.0244 -0.3832
H -4.3260 -1.2915 1.1453
H -1.7975 -2.0451 -0.6899
O -3.5285 -1.3470 0.6180
H 2.8995 -1.4725 0.6015
B -2.7385 -0.2436 0.8173
H -0.8256 1.4964 1.1546
C -1.0770 -1.2377 -0.7722
H -2.6462 1.4717 1.8086
H 3.0413 -1.7644 -1.1342
H 2.0039 2.0008 -1.0599
H 0.3450 -2.0922 0.6004
C 1.1893 1.9680 -0.3403
C 1.4507 0.4084 1.6888
H 1.3195 2.7580 0.3961
H 0.6024 -2.5407 -1.0858
H -0.3122 1.4394 -1.8565
H -1.0876 -0.8925 -1.8130
C 0.9426 0.5916 0.3346
C 0.3252 -1.7160 -0.4263
N 1.8253 0.2811 2.7770
C 1.3270 -0.5804 -0.5876
N -1.5033 -0.1650 0.1196
H 1.2279 -0.2063 -1.6116
C -0.5829 0.9193 0.2616

Rotational constants (GHz): 1.048, 0.519, 0.479